Conformers of COc1ccc([C@@H]2C(=O)N[C@@H]2[S@](C)=O)cc1 (calculated, isolated molecules, atoms numbered as in the SMILES, hydrogens last, ±0.1 kcal/mol):

conformer,shape,relative energy (kcal/mol)
1,C1-O2-C3-C4 -1°; C5-C6-C7-C8 23°; N10-C11-S12-C13 177°,0.00
2,C1-O2-C3-C4 0°; C5-C6-C7-C8 -155°; N10-C11-S12-C13 178°,0.22